Distorted molecules, computed positions (Å) and forces (eV/Å, ±0.009). Atoms in the order of the SMILES, hydrogens last

# CC(C)/C=N/OC(=O)CS(C)(=O)=O

Energy above the relaxed shape: 0.357 eV

{"atoms": ["C", "C", "C", "C", "N", "O", "C", "O", "C", "S", "C", "O", "O", "H", "H", "H", "H", "H", "H", "H", "H", "H", "H", "H", "H", "H"],
 "positions": [[3.855, -1.263, 1.036], [2.784, -1.335, -0.064], [2.554, -2.761, -0.596], [1.508, -0.771, 0.446], [1.019, 0.238, -0.058], [-0.234, 0.58, 0.593], [-0.94, 1.525, -0.013], [-0.695, 2.037, -1.059], [-2.182, 1.817, 0.805], [-3.634, 1.043, 0.023], [-3.853, 1.997, -1.486], [-3.306, -0.281, -0.306], [-4.717, 1.34, 0.901], [3.586, -1.841, 1.89], [4.022, -0.223, 1.343], [4.797, -1.633, 0.64], [3.072, -0.695, -0.911], [2.249, -3.377, 0.315], [3.482, -3.159, -0.974], [1.795, -2.782, -1.346], [0.995, -1.253, 1.33], [-2.328, 2.873, 0.914], [-2.156, 1.346, 1.761], [-2.942, 1.953, -2.011], [-4.074, 3.051, -1.215], [-4.695, 1.56, -1.978]],
 "forces": [[0.15, 0.712, -0.996], [0.279, 0.26, -0.584], [0.057, -0.084, 2.499], [-0.081, -2.652, 2.655], [-1.49, 2.773, -1.797], [1.009, -0.983, 0.858], [-0.524, 0.174, 0.032], [0.164, 0.429, -0.606], [-0.017, -0.752, -0.954], [0.045, 2.824, 0.07], [-0.483, 0.761, 1.807], [0.469, -1.738, -0.454], [-0.456, -0.092, 0.253], [-0.239, -0.469, 0.645], [-0.117, -0.272, -0.03], [0.083, -0.12, 0.04], [0.093, -0.105, 0.267], [0.23, 0.431, -1.377], [0.236, -0.178, -0.186], [-0.475, -0.112, -0.414], [0.549, 0.263, -0.929], [-0.22, 0.502, -0.111], [0.062, -0.316, 0.706], [0.943, -0.187, -0.9], [0.093, -0.753, -0.046], [-0.359, -0.314, -0.448]]}

Bond to hydrogen, length, relaxed length, force on H away from its neighbour:
C1–H14 1.066 1.091 0.832
C1–H15 1.097 1.088 -0.284
C1–H16 1.087 1.089 0.098
C2–H17 1.100 1.090 -0.242
C3–H18 1.141 1.092 -1.393
C3–H19 1.078 1.089 0.334
C3–H20 1.067 1.089 0.631
C4–H21 1.130 1.090 -1.088
C9–H22 1.072 1.087 0.513
C9–H23 1.066 1.088 0.774
C11–H24 1.052 1.085 1.273
C11–H25 1.110 1.086 -0.744
C11–H26 1.069 1.087 0.618

# N/C=C/C=N/C=O

Energy above the relaxed shape: 0.694 eV

{"atoms": ["N", "C", "C", "C", "N", "C", "O", "H", "H", "H", "H", "H", "H"],
 "positions": [[1.786, 2.209, 0.553], [1.327, 0.933, 0.129], [-0.067, 0.69, 0.244], [-0.498, -0.59, -0.223], [-1.734, -0.956, -0.206], [-1.969, -2.276, -0.613], [-1.232, -3.214, -0.42], [2.776, 2.263, 0.692], [1.23, 2.845, 1.095], [1.947, 0.31, -0.236], [-0.807, 1.368, 0.649], [0.269, -1.268, -0.61], [-2.943, -2.398, -1.104]],
 "forces": [[0.777, -2.105, -1.08], [-7.909, 7.074, 4.248], [2.909, -0.855, -0.816], [-0.189, 0.071, 0.055], [-0.043, -0.063, -0.008], [-0.047, 0.033, -0.007], [0.028, -0.026, 0.004], [0.058, 0.298, 0.11], [-0.221, -0.384, -0.03], [4.337, -4.178, -2.484], [0.324, 0.149, 0.01], [-0.024, -0.009, -0.001], [-0.002, -0.007, -0.001]]}

Bond to hydrogen, length, relaxed length, force on H away from its neighbour:
N1–H8 1.001 1.001 0.089
N1–H9 1.004 1.004 -0.137
C2–H10 0.952 1.083 6.513
C3–H11 1.082 1.082 -0.124
C4–H12 1.094 1.094 -0.011
C6–H13 1.098 1.098 0.003